**Geometry and vibrations, calculated (gas phase, Å, at the energy minimum)**

**CN(/C=C\CN)CN, C5H13N3**

21
CN(/C=C\CN)CN
H -0.579 -0.988 1.371
H -1.646 1.860 2.998
C 0.620 -1.542 -1.711
H 1.155 -0.866 1.037
N -1.772 1.746 2.000
H 0.127 -1.320 -2.657
H 2.543 -1.458 -1.017
H -1.090 2.371 -0.670
H -0.011 2.688 1.466
H 0.285 -2.372 0.702
C -0.474 1.711 1.316
H 2.135 -0.200 -1.971
C -0.501 0.431 -0.936
H -0.720 0.560 -1.990
H -2.262 0.872 1.855
C -0.677 1.513 -0.155
N 2.023 -1.198 -1.844
H 0.554 -2.616 -1.540
C 0.208 -1.286 0.681
N -0.136 -0.879 -0.661
H 0.216 0.974 1.728

Vibrational wavenumbers, cm⁻¹: 43, 62, 97, 151, 247, 251, 302, 323, 333, 345, 460, 482, 574, 683, 770, 802, 839, 863, 905, 927, 971, 1046, 1053, 1097, 1108, 1149, 1181, 1187, 1259, 1295, 1316, 1383, 1397, 1406, 1436, 1456, 1474, 1495, 1499, 1523, 1542, 1647, 1668, 1703, 2984, 3044, 3063, 3074, 3078, 3116, 3124, 3143, 3174, 3492, 3506, 3585, 3596
Zero-point energy: 500.8 kJ/mol
Entropy at 298.15 K (vibrations below 60 cm^-1 counted as 60): 404.5 J/(mol K)
Rotational constants (GHz): 4.347, 0.997, 0.929

**CCCCOC=O, C5H10O2**

17
CCCCOC=O
H 1.087 1.371 0.356
O -3.638 0.734 -0.339
H 0.253 -1.559 0.180
O -1.608 -0.081 -0.889
H 2.889 -0.182 1.155
H -3.022 0.307 -2.229
H -1.935 -0.721 1.047
H -1.357 0.939 0.891
C 0.183 -0.557 0.609
H 0.425 -0.650 1.671
C -2.841 0.352 -1.151
H 0.942 0.449 -1.125
C -1.243 -0.075 0.507
H 3.324 0.543 -0.390
C 2.616 -0.122 0.101
H 2.738 -1.117 -0.329
C 1.186 0.368 -0.065

Vibrational wavenumbers, cm⁻¹: 42, 79, 115, 226, 245, 259, 311, 344, 507, 743, 792, 836, 861, 952, 975, 1045, 1049, 1088, 1154, 1182, 1229, 1265, 1289, 1334, 1342, 1403, 1408, 1419, 1424, 1484, 1503, 1509, 1516, 1518, 1784, 3030, 3035, 3038, 3060, 3072, 3074, 3089, 3111, 3116, 3118
Zero-point energy: 388.7 kJ/mol
Entropy at 298.15 K (vibrations below 60 cm^-1 counted as 60): 374.1 J/(mol K)
Rotational constants (GHz): 9.301, 1.047, 1.003

**[N-]=[N+]=NCF, CH2FN3**

7
[N-]=[N+]=NCF
F 1.397 0.658 -0.579
N -0.071 -1.710 1.774
H -0.374 0.992 -1.457
H -0.271 1.294 0.310
N -0.231 -1.168 0.796
C 0.020 0.640 -0.511
N -0.470 -0.705 -0.332

Vibrational wavenumbers, cm⁻¹: 86, 238, 474, 585, 699, 968, 1043, 1138, 1276, 1303, 1428, 1528, 2191, 3069, 3170
Zero-point energy: 114.8 kJ/mol
Entropy at 298.15 K (vibrations below 60 cm^-1 counted as 60): 298.8 J/(mol K)
Rotational constants (GHz): 15.323, 3.431, 2.991